**Conformers, computed (isolated molecules, atoms numbered as in the SMILES, hydrogens last, ±0.1 kcal/mol)**

C#Cc1nc([C@@H](C)F)[nH]c1O[C@@H](N)S(=O)(=O)c1cccc2c1CC2

conformer	shape	ΔE (kcal/mol)
1	N4-C5-C6-C7 41°; N9-C10-O11-C12 139°; C10-O11-C12-N13 146°; O11-C12-N13-H32 58°; O11-C12-S14-O15 158°	0.00
2	N4-C5-C6-C7 21°; N9-C10-O11-C12 82°; C10-O11-C12-N13 141°; O11-C12-N13-H32 -62°; O11-C12-S14-O15 -87°; hydrogen bond N9-H···O16 2.01 Å	1.61
3	N4-C5-C6-C7 48°; N9-C10-O11-C12 83°; C10-O11-C12-N13 139°; O11-C12-N13-H32 48°; O11-C12-S14-O15 168°; hydrogen bond N9-H···O16 2.07 Å	3.00

C#Cc1nc([C@@H](C)F)[nH]c1O[C@H](N)S(=O)(=O)c1cccc2c1CC2

conformer	shape	ΔE (kcal/mol)
1	N4-C5-C6-C7 107°; N9-C10-O11-C12 -85°; C10-O11-C12-N13 -142°; O11-C12-N13-H32 -63°; O11-C12-S14-O15 88°; hydrogen bond N9-H···O16 2.01 Å	0.00
2	N4-C5-C6-C7 88°; N9-C10-O11-C12 -87°; C10-O11-C12-N13 -141°; O11-C12-N13-H32 63°; O11-C12-S14-O15 -50°; hydrogen bond N9-H···O15 2.10 Å	0.06
3	N4-C5-C6-C7 82°; N9-C10-O11-C12 95°; C10-O11-C12-N13 57°; O11-C12-N13-H32 -67°; O11-C12-S14-O15 -38°	0.22
4	N4-C5-C6-C7 39°; N9-C10-O11-C12 -83°; C10-O11-C12-N13 -139°; O11-C12-N13-H32 -50°; O11-C12-S14-O15 -45°; hydrogen bond N9-H···O15 2.05 Å	0.66
5	N4-C5-C6-C7 36°; N9-C10-O11-C12 -65°; C10-O11-C12-N13 -136°; O11-C12-N13-H32 -53°; O11-C12-S14-O15 171°; hydrogen bond N9-H···O16 1.99 Å	1.33

C#Cc1nc([C@@H](C)S(C)(=O)=O)cn1/C=N\O

conformer	shape	ΔE (kcal/mol)
1	N4-C5-C6-C7 145°; C5-C6-S8-C9 54°; C12-N13-C14-N15 0°; C14-N15-O16-H27 -179°	0.00
2	N4-C5-C6-C7 -44°; C5-C6-S8-C9 -66°; C12-N13-C14-N15 -4°; C14-N15-O16-H27 179°	0.11
3	N4-C5-C6-C7 -5°; C5-C6-S8-C9 178°; C12-N13-C14-N15 -3°; C14-N15-O16-H27 179°	2.66
4	N4-C5-C6-C7 -39°; C5-C6-S8-C9 52°; C12-N13-C14-N15 4°; C14-N15-O16-H27 180°	2.93

C#Cc1nc([C@@H](COC)CS(N)(=O)=O)n[nH]1

conformer	shape	ΔE (kcal/mol)
1	N4-C5-C6-C7 -47°; C5-C6-C7-O8 -176°; C6-C7-O8-C9 -178°; C5-C6-C10-S11 52°; C6-C10-S11-N12 45°	0.00
2	N4-C5-C6-C7 -127°; C5-C6-C7-O8 66°; C6-C7-O8-C9 -176°; C5-C6-C10-S11 71°; C6-C10-S11-N12 -99°; hydrogen bond N12-H···N4 2.08 Å	0.24
3	N4-C5-C6-C7 -61°; C5-C6-C7-O8 -168°; C6-C7-O8-C9 73°; C5-C6-C10-S11 172°; C6-C10-S11-N12 81°; hydrogen bond N12-H···O8 2.03 Å	0.46
4	N4-C5-C6-C7 -64°; C5-C6-C7-O8 177°; C6-C7-O8-C9 68°; C5-C6-C10-S11 81°; C6-C10-S11-N12 -66°	0.54
5	N4-C5-C6-C7 -47°; C5-C6-C7-O8 -65°; C6-C7-O8-C9 173°; C5-C6-C10-S11 52°; C6-C10-S11-N12 44°	0.66

C#Cc1nc([C@@H](F)Oc2nnon2)n(C#C)c1F

conformer	shape	ΔE (kcal/mol)
1	N4-C5-C6-F7 121°; C5-C6-O8-C9 167°; C6-O8-C9-N10 179°	0.00
2	N4-C5-C6-F7 115°; C5-C6-O8-C9 81°; C6-O8-C9-N10 179°	1.78
3	N4-C5-C6-F7 -8°; C5-C6-O8-C9 159°; C6-O8-C9-N10 -177°	2.13
4	N4-C5-C6-F7 -8°; C5-C6-O8-C9 162°; C6-O8-C9-N10 -6°	2.91
5	N4-C5-C6-F7 -107°; C5-C6-O8-C9 70°; C6-O8-C9-N10 10°	3.07

C#Cc1nc([C@@H](N)C(C)C)cs1

conformer	shape	ΔE (kcal/mol)
1	N4-C5-C6-N7 -59°; C5-C6-N7-H15 -60°; C5-C6-C8-C9 52°	0.00
2	N4-C5-C6-N7 168°; C5-C6-N7-H15 178°; C5-C6-C8-C9 -63°	0.30
3	N4-C5-C6-N7 146°; C5-C6-N7-H15 -175°; C5-C6-C8-C9 57°	0.72
4	N4-C5-C6-N7 -43°; C5-C6-N7-H15 -66°; C5-C6-C8-C9 -64°	0.82
5	N4-C5-C6-N7 -36°; C5-C6-N7-H15 -70°; C5-C6-C8-C9 -69°	0.97